# Conformers (computed, gas phase, atoms numbered as in the SMILES, hydrogens last, machine-learned potential, ±0.004 eV)

## C=C/C=C(\S)C(=O)CC

| conformer | shape | relative energy (eV) |
| --- | --- | --- |
| 1 | C1-C2-C3-C4 -180°; C3-C4-S5-H14 -180°; C3-C4-C6-O7 179°; C4-C6-C8-C9 -179° | 0.000 |
| 2 | C1-C2-C3-C4 180°; C3-C4-S5-H14 180°; C3-C4-C6-O7 180°; C4-C6-C8-C9 83° | 0.038 |
| 3 | C1-C2-C3-C4 2°; C3-C4-S5-H14 180°; C3-C4-C6-O7 -179°; C4-C6-C8-C9 -180° | 0.120 |
| 4 | C1-C2-C3-C4 -176°; C3-C4-S5-H14 -137°; C3-C4-C6-O7 15°; C4-C6-C8-C9 175° | 0.170 |
| 5 | C1-C2-C3-C4 173°; C3-C4-S5-H14 -26°; C3-C4-C6-O7 -3°; C4-C6-C8-C9 178° | 0.186 |

## O[C@H]1CCCCC[C@H]1C(F)(F)F

| conformer | shape | relative energy (eV) |
| --- | --- | --- |
| 1 | H13-O1-C2-C3 169°; C7-C8-C9-F10 71° | 0.000 |
| 2 | H13-O1-C2-C3 70°; C7-C8-C9-F10 67° | 0.068 |
| 3 | H13-O1-C2-C3 57°; C7-C8-C9-F10 51° | 0.094 |
| 4 | H13-O1-C2-C3 -61°; C7-C8-C9-F10 60° | 0.107 |
| 5 | H13-O1-C2-C3 -52°; C7-C8-C9-F10 61° | 0.140 |

## C=CC/C=C/OCC(=C)c1ccc(C#N)cc1

| conformer | shape | relative energy (eV) |
| --- | --- | --- |
| 1 | C1-C2-C3-C4 -118°; C2-C3-C4-C5 -116°; C4-C5-O6-C7 -1°; C5-O6-C7-C8 -177°; O6-C7-C8-C9 -128° | 0.000 |
| 2 | C1-C2-C3-C4 -118°; C2-C3-C4-C5 -117°; C4-C5-O6-C7 0°; C5-O6-C7-C8 178°; O6-C7-C8-C9 102° | 0.004 |
| 3 | C1-C2-C3-C4 -118°; C2-C3-C4-C5 -116°; C4-C5-O6-C7 2°; C5-O6-C7-C8 71°; O6-C7-C8-C9 -142° | 0.012 |
| 4 | C1-C2-C3-C4 9°; C2-C3-C4-C5 -114°; C4-C5-O6-C7 3°; C5-O6-C7-C8 -77°; O6-C7-C8-C9 -17° | 0.014 |
| 5 | C1-C2-C3-C4 -121°; C2-C3-C4-C5 119°; C4-C5-O6-C7 0°; C5-O6-C7-C8 -178°; O6-C7-C8-C9 -128° | 0.030 |